Tautomeric equilibria, computed (gas phase, 298.15 K, from a machine-learned potential, ±3 kJ/mol):

tautomer A	tautomer B	ΔH (A to B) (kJ/mol)	ΔG (A to B) (kJ/mol)	B at equilibrium (%)
COC(=O)c1cccc(CCC(C)=O)c1	C=C(O)CCc1cccc(C(=O)OC)c1	49	51	<1
COC(=O)c1cccc(CCC(C)=O)c1	COC(=O)c1cccc(CC=C(C)O)c1	48	48	<1
COC(=O)c1cccc(CCC(N)=O)c1	COC(=O)c1cccc(CC=C(N)O)c1	103	104	<1
COC(=O)c1cccc(CCC(N)=O)c1	COC(=O)c1cccc(CCC(=N)O)c1	51	53	<1
COC(=O)c1cccc(CCC=O)c1	COC(=O)c1cccc(CC=CO)c1	38	37	<1
COC(=O)c1cccc(CCNC(C)=O)c1	COC(=O)c1cccc(CCN=C(C)O)c1	51	53	<1
COC(=O)c1cccc(CCNC(C)=O)c1	C=C(O)NCCc1cccc(C(=O)OC)c1	106	107	<1
COC(=O)c1cccc(CCOC(C)=O)c1	C=C(O)OCCc1cccc(C(=O)OC)c1	109	111	<1
COC(=O)c1cccc(CC[N+](=O)[O-])c1	COC(=O)c1cccc(CC=[N+]([O-])O)c1	50	49	<1
COCCc1cccc(O)c1	COCC=C1C=C(O)C=CC1	125	122	<1
COCCc1cccc(O)c1	COCC=C1C=CC=C(O)C1	117	114	<1
COCCc1cccc(O)c1	COCC=C1C=CCC(=O)C1	92	90	<1
COCCc1cccc(O)c1	COCCC1=CC(=O)CC=C1	71	68	<1
COCCc1cccc(OC(C)=O)c1	C=C(O)Oc1cccc(CCOC)c1	103	105	<1